Calculated bonds broken and formed (isolated molecules, 298.15 K, bond dissociation enthalpies in kJ/mol, ±2 kJ/mol)

N#Cc1ccc(C(N)=O)nn1 + [H][H] (hydrogen) → C#N (hydrogen cyanide) + NC(=O)c1cccnn1: ΔH -26.2 kJ/mol
  broken: C-C in N#Cc1ccc(C(N)=O)nn1 525.2, H-H in [H][H] (hydrogen) 435.4
  formed: C-H in C#N (hydrogen cyanide) 528.3, C-H in NC(=O)c1cccnn1 458.5